Calculated forces (eV/Å, ±0.009) and positions (Å), distorted molecules. Atoms in the order of the SMILES, hydrogens last

C[S@](=O)[C@H](Cc1ccncc1)N=O

Energy above the relaxed shape: 3.71 eV

atom,Fx (eV/Å),Fy (eV/Å),Fz (eV/Å),x (Å),y (Å),z (Å)
C1,1.50,-3.57,-0.70,1.63,-2.89,-0.67
S2,-2.95,-0.95,1.87,1.02,-1.61,0.32
O3,1.43,2.11,-2.04,0.23,-2.43,1.42
C4,0.05,-3.02,3.17,-0.39,-0.99,-0.91
C5,-3.09,-5.20,2.07,-1.29,-0.04,-0.24
C6,1.62,3.98,3.91,-0.63,1.14,0.13
C7,0.05,1.49,-0.80,-0.10,1.28,1.52
C8,-1.03,-5.09,3.26,0.56,2.55,1.79
N9,1.77,2.87,-0.01,0.69,3.53,0.98
C10,-4.46,-7.38,-0.36,0.26,3.46,-0.21
C11,2.98,0.56,2.93,-0.56,2.26,-0.71
N12,8.30,2.91,-3.80,-1.01,-2.35,-1.39
O13,-9.64,-2.74,4.63,-1.96,-2.49,-0.84
H14,-1.32,0.82,0.21,2.60,-3.34,-0.27
H15,0.27,1.08,0.88,0.95,-3.77,-0.84
H16,0.20,1.23,-1.20,1.91,-2.68,-1.66
H17,2.98,2.09,-4.64,-0.04,-0.57,-1.72
H18,0.02,0.31,-0.86,-2.24,0.07,-0.73
H19,0.78,1.48,-0.91,-1.67,-0.68,0.67
H20,0.33,1.47,-2.43,-0.24,0.51,2.42
H21,-0.47,0.34,-0.95,1.01,2.61,2.81
H22,1.08,4.61,-3.42,0.35,4.09,-0.94
H23,-0.37,0.58,-0.83,-0.83,2.08,-1.73

Bond to hydrogen, length, relaxed length, force on H away from its neighbour:
C1–H14 1.14 1.09 -1.37
C1–H15 1.13 1.08 -1.14
C1–H16 1.05 1.09 1.43
C4–H17 0.98 1.09 5.81
C5–H18 1.07 1.09 0.41
C5–H19 1.18 1.10 -1.76
C7–H20 1.19 1.09 -2.82
C8–H21 1.12 1.08 -1.04
C10–H22 0.97 1.08 5.68
C11–H23 1.07 1.08 0.79

C[S@](=O)N[C@H](C(=O)O)c1ccc(Cl)cc1

Energy above the relaxed shape: 6.04 eV

atom,Fx (eV/Å),Fy (eV/Å),Fz (eV/Å),x (Å),y (Å),z (Å)
C1,-9.09,1.67,1.72,1.14,0.44,-3.72
S2,-0.50,-5.64,5.69,1.25,-0.32,-2.25
O3,0.53,2.84,-0.62,1.43,-1.85,-2.43
N4,4.64,3.58,3.02,-0.40,-0.33,-1.60
C5,2.45,-6.90,-0.65,-0.64,-0.76,-0.24
C6,4.99,7.14,-2.41,-2.17,-1.32,-0.17
O7,-2.66,-1.59,-1.65,-2.84,-0.80,-1.01
O8,5.97,-1.62,3.23,-2.46,-1.55,1.02
C9,-4.09,-0.06,-2.22,0.07,-0.02,0.91
C10,1.68,3.09,0.22,-0.22,1.32,0.89
C11,-5.19,2.41,-8.13,0.38,2.12,2.06
C12,3.72,-2.63,4.69,0.85,1.50,3.06
Cl13,-0.30,-0.91,-0.37,1.53,2.55,4.35
C14,-2.42,0.49,-2.06,1.10,0.09,3.06
C15,2.49,0.32,1.55,0.54,-0.70,2.02
H16,0.92,1.18,-0.38,0.24,-0.16,-4.11
H17,5.27,-0.80,-3.48,1.88,0.12,-4.24
H18,1.19,-0.88,-1.28,0.77,1.47,-3.43
H19,-3.57,-1.41,-3.37,-1.07,-0.57,-2.20
H20,-0.49,2.77,-0.30,-0.16,-1.97,-0.13
H21,-8.04,-1.06,1.17,-3.30,-1.67,1.12
H22,1.47,-1.53,3.27,-0.72,1.85,-0.13
H23,0.48,-0.85,0.76,0.20,3.21,1.92
H24,0.94,-0.66,1.74,1.58,-0.40,3.83
H25,-0.39,1.04,-0.15,0.73,-1.80,2.03

Bond to hydrogen, length, relaxed length, force on H away from its neighbour:
C1–H16 1.15 1.08 -1.21
C1–H17 0.96 1.09 6.22
C1–H18 1.13 1.09 -1.52
N4–H19 0.93 1.02 5.11
C5–H20 1.31 1.10 -2.77
O8–H21 0.85 0.97 8.19
C10–H22 1.25 1.08 -3.89
C11–H23 1.11 1.08 -1.01
C14–H24 1.03 1.08 2.05
C15–H25 1.12 1.08 -1.09

Cc1ccc(CCCN)cc1

Energy above the relaxed shape: 0.74 eV

atom,Fx (eV/Å),Fy (eV/Å),Fz (eV/Å),x (Å),y (Å),z (Å)
C1,0.92,-1.45,-0.11,2.25,1.38,3.07
C2,4.53,1.69,-0.41,1.39,1.12,1.85
C3,-4.84,-1.21,-0.37,0.15,0.72,1.98
C4,0.04,-0.42,2.12,-0.69,0.53,0.83
C5,-1.12,-0.17,-1.70,-0.17,0.72,-0.41
C6,-1.05,1.80,0.30,-0.99,0.43,-1.67
C7,2.88,0.28,-0.67,-0.75,-0.92,-2.26
C8,1.13,-1.87,0.60,-1.06,-2.05,-1.35
N9,-2.66,-1.90,-0.16,-2.45,-2.06,-0.99
C10,2.24,0.48,0.55,1.13,1.15,-0.56
C11,-3.83,-1.26,0.19,1.97,1.37,0.56
H12,-0.13,0.25,-0.17,3.04,2.11,2.91
H13,-0.30,0.22,0.51,1.65,1.68,3.90
H14,-0.61,0.74,-0.23,2.80,0.44,3.37
H15,0.59,0.14,-0.57,-0.34,0.57,2.97
H16,0.64,0.25,-0.34,-1.73,0.19,0.99
H17,0.76,-0.04,-0.02,-2.08,0.52,-1.43
H18,0.03,-0.69,0.67,-0.81,1.22,-2.44
H19,-0.45,-0.16,-0.53,-1.27,-1.01,-3.19
H20,-1.68,-0.16,0.43,0.38,-0.96,-2.55
H21,-0.29,0.67,0.29,-0.71,-3.01,-1.82
H22,-0.18,0.18,-0.56,-0.48,-1.98,-0.40
H23,1.08,0.37,1.71,-3.04,-2.26,-1.86
H24,0.64,1.64,-1.49,-2.68,-2.86,-0.30
H25,-0.26,-0.06,0.21,1.55,1.33,-1.55
H26,1.90,0.66,-0.26,2.94,1.71,0.49

Bond to hydrogen, length, relaxed length, force on H away from its neighbour:
C1–H12 1.09 1.09 0.10
C1–H13 1.07 1.09 0.63
C1–H14 1.13 1.10 -0.97
C3–H15 1.11 1.08 -0.78
C4–H16 1.11 1.09 -0.73
C6–H17 1.12 1.08 -0.75
C6–H18 1.12 1.08 -0.94
C7–H19 1.07 1.09 0.69
C7–H20 1.17 1.10 -1.73
C8–H21 1.12 1.10 -0.78
C8–H22 1.12 1.09 -0.56
N9–H23 1.07 1.02 -2.05
N9–H24 1.08 1.01 -2.30
C10–H25 1.09 1.09 -0.30
C11–H26 1.03 1.08 2.02

CP(C)[C@H]1O[C@H]1[Si](C)(C)C

Energy above the relaxed shape: 3.70 eV

atom,Fx (eV/Å),Fy (eV/Å),Fz (eV/Å),x (Å),y (Å),z (Å)
C1,-1.70,2.57,0.29,-3.24,0.83,-1.16
P2,1.45,-2.61,-0.82,-1.48,0.69,-1.03
C3,-1.88,3.34,3.19,-0.97,2.33,-1.38
C4,-4.46,3.31,0.74,-1.13,0.63,0.74
O5,0.50,1.58,-1.46,-1.37,-0.60,1.52
C6,1.31,-4.14,-0.02,-0.01,0.17,1.40
Si7,0.32,1.42,0.22,1.22,-1.01,0.54
C8,6.07,6.77,-3.40,2.27,-1.61,1.94
C9,4.20,-1.65,3.02,2.17,0.19,-0.60
C10,2.55,7.67,-5.74,0.53,-2.48,-0.36
H11,0.80,-1.15,-0.66,-3.71,1.70,-0.57
H12,0.53,0.19,0.08,-3.57,0.95,-2.20
H13,-0.53,-1.42,0.79,-3.72,-0.06,-0.87
H14,-0.52,0.35,-1.56,-1.35,2.62,-2.31
H15,0.82,-0.06,0.20,0.07,2.55,-1.35
H16,1.72,-1.86,-1.93,-1.57,3.11,-0.58
H17,0.46,-1.95,-0.32,-1.59,1.62,1.19
H18,0.89,1.30,1.11,0.10,0.38,2.42
H19,-1.94,-1.19,-1.59,2.87,-0.79,2.62
H20,-3.15,-5.60,5.30,2.00,-2.24,2.56
H21,-0.43,-0.25,-0.42,3.22,-2.02,1.54
H22,-1.93,1.01,0.43,3.15,-0.36,-0.99
H23,-1.47,0.96,-2.25,1.61,0.52,-1.38
H24,-0.86,-1.15,-0.86,2.60,1.06,0.01
H25,1.17,-1.02,1.38,-0.10,-2.02,-1.24
H26,-5.69,-5.10,5.29,-0.04,-2.98,0.16
H27,1.76,-1.33,-1.00,1.31,-3.03,-0.73

Bond to hydrogen, length, relaxed length, force on H away from its neighbour:
C1–H11 1.15 1.09 -1.53
C1–H12 1.10 1.08 -0.21
C1–H13 1.05 1.09 1.66
C3–H14 1.05 1.09 1.67
C3–H15 1.06 1.08 0.80
C3–H16 1.27 1.09 -3.18
C4–H17 1.18 1.09 -1.94
C6–H18 1.05 1.09 1.44
C8–H19 1.22 1.09 -2.63
C8–H20 0.92 1.09 8.29
C8–H21 1.11 1.09 -0.12
C9–H22 1.19 1.10 -2.20
C9–H23 1.02 1.09 2.85
C9–H24 1.15 1.09 -1.65
C10–H25 1.18 1.09 -2.06
C10–H26 0.92 1.09 9.29
C10–H27 1.02 1.09 2.42

NC[C@H]1CC[C@@H]1C(=O)O

Energy above the relaxed shape: 11.93 eV

atom,Fx (eV/Å),Fy (eV/Å),Fz (eV/Å),x (Å),y (Å),z (Å)
N1,-13.39,-5.24,19.31,2.26,1.01,-0.27
C2,0.46,0.55,15.29,0.47,1.40,-1.10
C3,0.61,-5.49,-17.11,-0.38,0.56,0.14
C4,3.76,-5.17,0.81,-1.81,0.42,-0.55
C5,1.19,-2.09,0.74,-1.82,-1.05,0.09
C6,-2.42,5.91,-6.94,-0.20,-1.18,0.14
C7,-21.87,-11.80,2.39,0.65,-1.55,1.17
O8,0.82,0.89,-1.64,0.08,-2.33,2.03
O9,21.47,7.14,4.54,1.65,-1.18,1.37
H10,10.94,9.25,-17.56,2.61,1.33,-0.89
H11,0.57,-2.93,-2.87,2.18,1.88,0.53
H12,-0.22,3.21,-0.74,0.34,2.36,-0.82
H13,1.39,-5.87,-9.57,0.63,0.87,-1.80
H14,-0.05,5.49,11.70,-0.41,0.93,0.94
H15,0.43,-0.05,0.41,-1.80,0.36,-1.65
H16,-3.20,2.73,1.52,-2.54,1.03,-0.29
H17,-0.03,1.23,0.86,-2.23,-1.93,-0.50
H18,-0.46,0.50,-1.92,-2.02,-1.16,1.22
H19,-1.03,0.23,2.63,0.27,-1.37,-0.97
H20,1.04,1.49,-1.84,1.92,-0.37,0.98

Bond to hydrogen, length, relaxed length, force on H away from its neighbour:
N1–H10 0.78 1.02 22.65
N1–H11 1.18 1.01 -4.13
C2–H12 1.01 1.10 2.88
C2–H13 0.89 1.09 11.24
C3–H14 0.88 1.09 12.92
C4–H15 1.10 1.09 -0.40
C4–H16 0.99 1.10 4.46
C5–H17 1.14 1.09 -1.39
C5–H18 1.15 1.09 -1.85
C6–H19 1.22 1.09 -2.82
O9–H20 0.94 0.98 2.35

CSCO/C=C\C(F)(F)F

Energy above the relaxed shape: 1.40 eV

atom,Fx (eV/Å),Fy (eV/Å),Fz (eV/Å),x (Å),y (Å),z (Å)
C1,0.05,-0.03,-0.04,1.93,0.84,-1.43
S2,-0.09,-0.03,0.03,2.47,-0.20,-0.06
C3,0.18,0.19,0.38,1.22,-1.47,-0.20
O4,-0.59,-0.72,-4.23,-0.11,-0.99,-0.03
C5,9.41,-5.05,6.10,-0.53,-0.47,1.04
C6,-6.04,4.11,-0.10,-1.46,0.24,1.44
C7,-0.71,0.52,0.36,-2.37,0.71,0.35
F8,-0.17,0.13,-0.07,-3.30,1.54,0.85
F9,-0.01,-0.05,-0.09,-3.02,-0.29,-0.26
F10,0.03,0.00,-0.09,-1.72,1.38,-0.61
H11,-0.01,0.02,-0.01,0.90,1.17,-1.27
H12,-0.01,0.01,0.00,2.02,0.32,-2.37
H13,-0.01,0.00,0.00,2.58,1.71,-1.44
H14,-0.10,0.05,0.03,1.23,-1.92,-1.18
H15,-0.10,0.05,0.07,1.45,-2.23,0.56
H16,-2.15,1.01,-2.31,0.27,-0.83,2.00
H17,0.31,-0.21,-0.04,-1.70,0.54,2.44

Bond to hydrogen, length, relaxed length, force on H away from its neighbour:
C1–H11 1.09 1.09 0.01
C1–H12 1.08 1.08 -0.01
C1–H13 1.09 1.09 -0.01
C3–H14 1.08 1.08 -0.05
C3–H15 1.10 1.10 -0.01
C5–H16 1.30 1.09 -3.31
C6–H17 1.07 1.07 -0.17